Distorted molecules: computed forces (eV/Å, ±0.009) and positions (Å); atoms in the order of the SMILES, hydrogens last

## CC(C)N[C@H](C(=O)O)c1ccco1

Energy above the relaxed shape: 0.698 eV

{"atoms": ["C", "C", "C", "N", "C", "C", "O", "O", "C", "C", "C", "C", "O", "H", "H", "H", "H", "H", "H", "H", "H", "H", "H", "H", "H", "H"],
 "forces": [[0.233, -1.238, 1.334], [-0.908, 0.963, -0.058], [2.054, -0.672, -0.631], [0.881, -0.589, 0.851], [-0.818, 1.228, -0.179], [-4.14, 3.9, -2.306], [4.541, -4.438, 2.007], [-1.316, 1.476, -0.117], [3.626, -1.597, -1.211], [-0.696, -0.316, -1.065], [-3.06, 1.495, 1.403], [3.196, -1.446, -1.412], [-2.236, 1.251, 1.428], [-0.455, 0.666, -0.271], [-0.08, 0.255, -0.222], [0.273, -0.058, -0.48], [0.083, -0.059, -0.268], [-1.005, -0.185, -0.687], [-0.191, -0.276, 0.193], [-0.555, 0.49, 0.988], [-0.21, 0.141, -0.29], [-0.459, -0.178, 0.262], [0.802, -0.757, 0.55], [-0.446, 0.116, -0.217], [1.032, -0.366, -0.377], [-0.143, 0.197, 0.775]],
 "positions": [[0.791, 1.758, 0.639], [-0.331, 1.307, -0.268], [-1.154, 2.543, -0.715], [-1.302, 0.411, 0.408], [-0.767, -0.953, 0.781], [-0.148, -0.935, 2.186], [0.633, -1.65, 2.592], [-0.669, 0.026, 2.936], [0.112, -1.498, -0.223], [1.468, -1.848, -0.246], [1.756, -2.339, -1.612], [0.536, -2.191, -2.261], [-0.399, -1.76, -1.473], [1.393, 0.885, 1.001], [1.494, 2.411, 0.141], [0.377, 2.246, 1.542], [0.092, 0.812, -1.137], [-1.911, 2.226, -1.381], [-0.507, 3.252, -1.256], [-1.563, 3.038, 0.121], [-2.089, 0.248, -0.194], [-1.633, -1.596, 0.831], [-1.268, 0.575, 2.344], [2.178, -1.833, 0.577], [2.653, -2.679, -2.024], [0.294, -2.413, -3.309]]}

## COc1ccc(C[C@](N)(O)CC#N)cc1

Energy above the relaxed shape: 0.474 eV

{"atoms": ["C", "O", "C", "C", "C", "C", "C", "C", "N", "O", "C", "C", "N", "C", "C", "H", "H", "H", "H", "H", "H", "H", "H", "H", "H", "H", "H", "H", "H"],
 "forces": [[-0.558, -2.081, -0.732], [-0.046, 0.311, -0.283], [2.563, 0.582, -1.827], [0.667, 1.275, -1.276], [1.094, -0.751, -0.268], [-1.097, -0.181, 0.846], [-0.214, 2.005, 0.842], [0.096, 0.798, -0.463], [0.848, 1.075, 1.422], [0.5, -0.113, 1.318], [-1.227, -1.8, -0.699], [-0.476, -0.07, -0.754], [0.774, 0.041, 0.834], [0.101, -0.834, -0.225], [-2.721, -0.779, 2.633], [-0.041, 0.754, 0.991], [0.639, 0.159, 0.245], [-0.262, 0.99, -0.283], [-0.838, -0.323, 0.773], [-0.103, 0.225, -0.089], [-0.475, -0.33, 0.131], [0.464, -1.0, -1.216], [-1.092, 0.088, -1.28], [0.169, -0.925, 0.226], [-0.606, -0.066, -1.083], [0.018, 0.628, 0.943], [1.031, 0.42, -0.356], [0.134, 0.336, -0.101], [0.659, -0.436, -0.272]],
 "positions": [[-0.448, 4.038, -2.825], [-1.331, 3.464, -1.86], [-1.079, 2.205, -1.432], [0.042, 1.451, -1.828], [0.255, 0.195, -1.326], [-0.577, -0.38, -0.397], [-0.325, -1.782, 0.165], [0.689, -1.773, 1.308], [0.278, -0.849, 2.31], [1.952, -1.452, 0.693], [0.76, -3.142, 1.943], [1.764, -3.21, 2.985], [2.612, -3.179, 3.756], [-1.678, 0.403, 0.007], [-1.914, 1.664, -0.549], [-0.411, 3.395, -3.759], [0.54, 4.135, -2.428], [-0.881, 4.974, -3.05], [0.781, 1.849, -2.566], [1.129, -0.375, -1.634], [-1.251, -2.161, 0.552], [0.05, -2.41, -0.582], [0.954, -0.848, 3.124], [0.201, 0.117, 1.949], [2.587, -1.359, 1.446], [0.981, -3.886, 1.125], [-0.245, -3.433, 2.366], [-2.388, -0.041, 0.707], [-2.798, 2.244, -0.217]]}

## C=C(/C=C\C1CC1)Oc1ccccc1

Energy above the relaxed shape: 0.473 eV

{"atoms": ["C", "C", "C", "C", "C", "C", "C", "O", "C", "C", "C", "C", "C", "C", "H", "H", "H", "H", "H", "H", "H", "H", "H", "H", "H", "H", "H", "H"],
 "forces": [[-0.262, -0.454, 0.39], [1.085, -0.317, -0.125], [-0.152, 0.317, -0.182], [-0.001, 0.249, -0.408], [-1.797, -0.46, 0.017], [1.007, -0.276, -1.391], [1.86, -0.253, 0.854], [-0.182, 1.199, -0.895], [-1.596, -0.559, 0.979], [3.173, -0.814, -1.031], [-3.58, 0.942, 0.556], [-0.837, 2.012, 1.885], [1.203, -1.115, -1.083], [1.063, -1.158, -1.492], [-0.255, 0.157, 0.018], [0.108, -0.127, 0.1], [-0.317, -0.224, 0.321], [0.637, -0.039, -0.151], [-0.093, 0.267, 0.005], [-0.719, 0.07, 0.843], [-0.013, 0.289, -0.105], [-0.067, 0.261, 0.138], [-0.624, -0.205, 0.148], [0.047, -0.07, 0.083], [0.273, -0.496, -0.481], [0.602, -0.03, 0.078], [-0.411, -0.192, -0.157], [-0.148, 1.025, 1.082]],
 "positions": [[0.225, 1.922, -1.753], [0.624, 0.852, -1.039], [1.975, 0.299, -1.225], [2.554, -0.745, -0.614], [2.066, -1.662, 0.394], [2.514, -3.116, 0.361], [2.966, -2.185, 1.422], [-0.107, 0.16, -0.082], [-1.365, 0.699, 0.104], [-1.596, 1.671, 1.109], [-2.824, 2.088, 1.372], [-3.936, 1.53, 0.675], [-3.773, 0.572, -0.241], [-2.473, 0.131, -0.517], [-0.758, 2.335, -1.643], [0.882, 2.369, -2.482], [2.574, 0.833, -1.973], [3.545, -0.973, -0.945], [1.042, -1.566, 0.702], [3.247, -3.352, -0.446], [1.823, -3.913, 0.609], [2.595, -2.381, 2.413], [4.016, -1.855, 1.374], [-0.737, 2.101, 1.605], [-3.031, 2.86, 2.132], [-4.957, 1.881, 0.883], [-4.591, 0.148, -0.779], [-2.306, -0.671, -1.298]]}

## COc1ccc(-c2cc(C(=O)O)n[nH]2)cc1

Energy above the relaxed shape: 1.563 eV

{"atoms": ["C", "O", "C", "C", "C", "C", "C", "C", "C", "C", "O", "O", "N", "N", "C", "C", "H", "H", "H", "H", "H", "H", "H", "H", "H", "H"],
 "forces": [[-3.778, 3.741, 3.37], [2.521, 1.33, -1.178], [-2.42, -1.578, -0.052], [-0.949, 1.136, 0.582], [-1.274, -1.612, -1.048], [3.704, 2.794, 0.521], [-3.923, -0.983, -1.784], [-0.243, -2.015, -0.478], [2.28, 0.45, 1.52], [-0.082, 2.314, -0.37], [2.786, -2.287, 1.2], [-0.657, -1.902, -0.126], [-2.573, 2.947, -1.898], [1.395, -0.008, 1.503], [0.218, 1.369, -0.237], [1.732, -1.168, 0.29], [0.502, -2.085, -0.88], [0.48, -0.556, -2.427], [1.406, -0.853, 1.085], [0.624, -0.56, -0.093], [0.207, -0.419, 0.121], [1.299, -0.409, 0.677], [-1.026, 0.769, -0.406], [-0.348, -0.471, -0.034], [-0.9, -0.358, 0.108], [-0.98, 0.411, 0.034]],
 "positions": [[2.346, 4.398, 0.264], [0.908, 4.032, 0.522], [0.649, 2.766, 0.264], [1.558, 1.751, -0.045], [1.07, 0.475, -0.091], [-0.334, 0.073, 0.002], [-0.652, -1.289, -0.119], [-0.077, -2.461, 0.143], [-1.034, -3.487, -0.233], [-0.936, -4.944, -0.151], [0.067, -5.408, 0.225], [-1.969, -5.604, -0.576], [-2.136, -2.996, -0.612], [-1.923, -1.644, -0.697], [-1.19, 1.118, 0.302], [-0.734, 2.447, 0.375], [2.287, 5.536, 0.521], [2.719, 4.193, -0.665], [2.844, 3.937, 1.05], [2.571, 2.048, -0.191], [1.762, -0.284, -0.402], [0.905, -2.599, 0.451], [-2.62, -4.968, -0.826], [-2.635, -0.957, -0.876], [-2.222, 0.975, 0.488], [-1.308, 3.264, 0.724]]}